**Reaction enthalpies from bond strengths (computed, isolated molecules, 298.15 K, bond dissociation enthalpies in kcal/mol, ±0.5 kcal/mol)**

CC(=O)N(C)CC1CO1 + OO -> CO + CN(CC1CO1)C(=O)O
Broken: C-C in CC(=O)N(C)CC1CO1 86.4, O-O in OO 50.1
Formed: C-O in CO 91.8, C-O in CN(CC1CO1)C(=O)O 107.8
ΔH = 136.5 - 199.6 = -63.1 kcal/mol

C=CCCN(C)c1cnnc(SC)c1N + Cl -> C=CCCN(C)c1c(Cl)nnc(SC)c1N + [H][H]
Broken: C-H in C=CCCN(C)c1cnnc(SC)c1N 107.4, Cl-H in Cl 103.0
Formed: C-Cl in C=CCCN(C)c1c(Cl)nnc(SC)c1N 89.6, H-H in [H][H] 104.1
ΔH = 210.4 - 193.7 = 16.7 kcal/mol

N#CCC(Cl)CCS + ClCl -> SCCC(Cl)Cl + N#CCCl
Broken: C-C in N#CCC(Cl)CCS 80.7, Cl-Cl in ClCl 57.8
Formed: C-Cl in SCCC(Cl)Cl 79.7, C-Cl in N#CCCl 71.1
ΔH = 138.5 - 150.8 = -12.3 kcal/mol